Torsional profiles (computed, gas phase, the rest relaxed at each angle, atoms numbered as in the SMILES, hydrogens last, machine-learned potential, ±0.1 kcal/mol)

**CC#Cc1cccc(CC(C)C)c1**

C8-C9-C10-C11 angle (degrees): relative energy (kcal/mol)
0: 5.0
15: 4.1
30: 2.3
45: 0.7
60: 0.0
75: 0.4
90: 1.7
105: 3.2
120: 3.8
135: 2.8
150: 1.3
165: 0.2
180: 0.1
195: 0.2
210: 1.3
225: 2.8
240: 3.8
255: 3.2
270: 1.7
285: 0.4
300: 0.0
315: 0.7
330: 2.3
345: 4.1

**CC[C@@H](Cl)c1ccc(Cl)cc1**

C1-C2-C3-Cl4 angle (degrees): relative energy (kcal/mol)
0: 6.0
15: 4.9
30: 2.9
45: 1.0
60: 0.1
75: 0.6
90: 2.1
105: 3.7
120: 4.2
135: 3.2
150: 1.5
165: 0.2
180: 0.0
195: 1.1
210: 3.2
225: 5.2
240: 5.6
255: 4.4
270: 2.4
285: 0.9
300: 0.7
315: 1.9
330: 3.9
345: 5.5

**N#CCOC(F)(F)F**

C3-O4-C5-F6 angle (degrees): relative energy (kcal/mol)
0: 2.8
15: 2.4
30: 1.4
45: 0.4
60: 0.0
75: 0.4
90: 1.4
105: 2.4
120: 2.8
135: 2.4
150: 1.4
165: 0.4
180: 0.0
195: 0.4
210: 1.4
225: 2.4
240: 2.8
255: 2.4
270: 1.4
285: 0.4
300: 0.0
315: 0.4
330: 1.4
345: 2.4

**c1coc(-n2cccc2)c1**

O3-C4-N5-C6 angle (degrees): relative energy (kcal/mol)
0: 0.0
15: 0.0
30: 0.0
45: 0.2
60: 0.6
75: 1.1
90: 1.3
105: 1.1
120: 0.7
135: 0.3
150: 0.0
165: 0.0
180: 0.0
195: 0.0
210: 0.0
225: 0.3
240: 0.7
255: 1.1
270: 1.3
285: 1.1
300: 0.6
315: 0.2
330: 0.0
345: 0.0